Molecules in contact (computed, gas phase, best geometry found, against the relaxed molecules far apart, machine-learned potential, ±0.4 kJ/mol):

| pair | interaction energy (kJ/mol) | closest contact |
| --- | --- | --- |
| NNC(N)=S with N (ammonia) | -28.5 | H···N 2.00 Å |

14
NNC(N)=S and N, interaction energy -28.5 kJ/mol
N 1.1276 0.7218 -1.0912
N 0.4738 0.3033 0.0785
C 1.1328 -0.2994 1.0869
N 0.3151 -0.8255 2.0445
S 2.7883 -0.4403 1.1585
H 1.8880 0.0649 -1.2534
H 1.5887 1.6004 -0.8816
H -0.5159 0.1233 -0.0715
H 0.7772 -1.0937 2.8937
H -0.6180 -0.4604 2.1331
N -2.1079 0.0578 -1.2749
H -1.4786 0.3516 -2.0135
H -2.5036 -0.8285 -1.5583
H -2.8675 0.7247 -1.2510